Heats of reaction, computed (isolated molecules, 298.15 K, ±0.03 eV):

| reaction | reaction enthalpy (eV) | Gibbs energy of reaction (eV) |
| --- | --- | --- |
| C#CCOc1cccc(S(C)(=O)=O)c1 + ClCl (chlorine) ⇌ C#CCOc1cc(Cl)cc(S(C)(=O)=O)c1 + Cl (hydrogen chloride) | -1.226 | -1.200 |
| C#CCOc1cccc(S(C)(=O)=O)c1 + [H][H] (hydrogen) ⇌ C=CCOc1cccc(S(C)(=O)=O)c1 | -1.856 | -1.470 |
| C#CCOc1cccc(S(C)(=O)=O)c1 + O[N+](=O)[O-] (nitric acid) ⇌ C#CCOc1cc(S(C)(=O)=O)ccc1[N+](=O)[O-] + O (water) | -0.986 | -0.931 |
| C#CCOc1cccc(S(C)(=O)=O)c1 + O[N+](=O)[O-] (nitric acid) ⇌ C#CCOc1cc([N+](=O)[O-])cc(S(C)(=O)=O)c1 + O (water) | -1.213 | -1.147 |
| C#Cc1cccc(OCBr)c1 + O[N+](=O)[O-] (nitric acid) ⇌ C#Cc1cccc(OCBr)c1[N+](=O)[O-] + O (water) | -0.933 | -0.878 |
| C#Cc1cccc(OCBr)c1 + Cl (hydrogen chloride) ⇌ C#Cc1cccc(OCCl)c1 + Br (hydrogen bromide) | 0.071 | 0.067 |
| C#Cc1cccc(OCBr)c1 + N (ammonia) ⇌ C#Cc1cccc(OCN)c1 + Br (hydrogen bromide) | -0.046 | -0.036 |
| C#Cc1cccc(OCBr)c1 + ClCl (chlorine) ⇌ C#Cc1ccc(Cl)c(OCBr)c1 + Cl (hydrogen chloride) | -1.151 | -1.128 |
| C#Cc1cccc(OCC(=O)O)c1 ⇌ C#Cc1cccc(OC)c1 + O=C=O (carbon dioxide) | -0.389 | -0.858 |
| C#Cc1cccc(OCC(=O)O)c1 + CN (methylamine) ⇌ C#Cc1cccc(OCC(=O)NC)c1 + O (water) | -0.452 | -0.417 |
| C#Cc1cccc(OCC(=O)O)c1 + C (methane) ⇌ C#Cc1cccc(OCC)c1 + O=CO (formic acid) | 0.185 | 0.086 |
| C#Cc1cccc(OCC(=O)O)c1 + O[N+](=O)[O-] (nitric acid) ⇌ C#Cc1cc(OCC(=O)O)cc([N+](=O)[O-])c1 + O (water) | -1.287 | -1.219 |
| C#Cc1cccc(OCC(=O)OC)c1 + O[N+](=O)[O-] (nitric acid) ⇌ C#Cc1cccc(OCC(=O)OC)c1[N+](=O)[O-] + O (water) | -0.954 | -0.908 |
| C#Cc1cccc(OCC(=O)OC)c1 + C (methane) ⇌ C#C (acetylene) + COC(=O)COc1cccc(C)c1 | 0.340 | 0.306 |
| C#Cc1cccc(OCC(=O)OC)c1 + O[N+](=O)[O-] (nitric acid) ⇌ C#Cc1ccc([N+](=O)[O-])c(OCC(=O)OC)c1 + O (water) | -1.042 | -0.983 |
| C#Cc1cccc(OCC(=O)OC)c1 + O (water) ⇌ C#Cc1cccc(OCC(=O)O)c1 + CO (methanol) | 0.231 | 0.167 |
| C#Cc1cccc(OCC(C)=O)c1 + O[N+](=O)[O-] (nitric acid) ⇌ C#Cc1cc(OCC(C)=O)ccc1[N+](=O)[O-] + O (water) | -1.108 | -1.037 |
| C#Cc1cccc(OCC(C)=O)c1 + C#N (hydrogen cyanide) ⇌ C#Cc1cccc(OCC(C)(O)C#N)c1 | -0.525 | -0.018 |
| C#Cc1cccc(OCC(C)=O)c1 + NO (hydroxylamine) ⇌ C#Cc1cccc(OCC(C)=NO)c1 + O (water) | -0.497 | -0.434 |
| C#Cc1cccc(OCC(C)=O)c1 + ClCl (chlorine) ⇌ C#Cc1cc(Cl)cc(OCC(C)=O)c1 + Cl (hydrogen chloride) | -1.244 | -1.216 |
| C#Cc1cccc(OCC(N)=O)c1 + O[N+](=O)[O-] (nitric acid) ⇌ C#Cc1cccc(OCC(N)=O)c1[N+](=O)[O-] + O (water) | -1.042 | -0.946 |
| C#Cc1cccc(OCC(N)=O)c1 + [H][H] (hydrogen) ⇌ C=Cc1cccc(OCC(N)=O)c1 | -1.797 | -1.397 |
| C#Cc1cccc(OCC(N)=O)c1 + C (methane) ⇌ C#Cc1cccc(OCC)c1 + NC=O (formamide) | 0.307 | 0.203 |
| C#Cc1cccc(OCC(N)=O)c1 + ClCl (chlorine) ⇌ C#Cc1ccc(Cl)c(OCC(N)=O)c1 + Cl (hydrogen chloride) | -1.223 | -1.198 |
| C#Cc1cccc(OCC=O)c1 + O[N+](=O)[O-] (nitric acid) ⇌ C#Cc1cc(OCC=O)cc([N+](=O)[O-])c1 + O (water) | -1.256 | -1.194 |
| C#Cc1cccc(OCC=O)c1 + ClCl (chlorine) ⇌ C#Cc1ccc(Cl)c(OCC=O)c1 + Cl (hydrogen chloride) | -1.186 | -1.165 |
| C#Cc1cccc(OCC=O)c1 + C#N (hydrogen cyanide) ⇌ C#Cc1cccc(OCC(O)C#N)c1 | -0.660 | -0.144 |
| C#Cc1cccc(OCC=O)c1 + CN (methylamine) ⇌ C#Cc1cccc(OCC=NC)c1 + O (water) | -0.274 | -0.187 |
| C#Cc1cccc(OCCN)c1 + C (methane) ⇌ C#C (acetylene) + Cc1cccc(OCCN)c1 | 0.348 | 0.319 |
| C#Cc1cccc(OCCN)c1 + ClCl (chlorine) ⇌ C#Cc1cccc(OC(Cl)CN)c1 + Cl (hydrogen chloride) | -1.415 | -1.372 |
| C#Cc1cccc(OCCN)c1 + O[N+](=O)[O-] (nitric acid) ⇌ C#Cc1cc(OCCN)cc([N+](=O)[O-])c1 + O (water) | -1.294 | -1.230 |
| C#Cc1cccc(OCCN)c1 + ClCl (chlorine) ⇌ C#Cc1cccc(OCC(N)Cl)c1 + Cl (hydrogen chloride) | -1.472 | -1.425 |
| C#Cc1cccc(OCCO)c1 + ClCl (chlorine) ⇌ C#Cc1cccc(OC(Cl)CO)c1 + Cl (hydrogen chloride) | -1.385 | -1.341 |
| C#Cc1cccc(OCCO)c1 + [H][H] (hydrogen) ⇌ C=Cc1cccc(OCCO)c1 | -1.778 | -1.400 |
| C#Cc1cccc(OCCO)c1 + C (methane) ⇌ C#C (acetylene) + Cc1cccc(OCCO)c1 | 0.345 | 0.315 |
| C#Cc1cccc(OCCO)c1 + C (methane) ⇌ C#Cc1cccc(OCC)c1 + CO (methanol) | 0.256 | 0.164 |
| C#Cc1cccc(OCCl)c1 + O (water) ⇌ C#Cc1cccc(OCO)c1 + Cl (hydrogen chloride) | -0.002 | 0.018 |
| C#Cc1cccc(OCCl)c1 + ClCl (chlorine) ⇌ C#Cc1cccc(OCCl)c1Cl + Cl (hydrogen chloride) | -1.119 | -1.098 |
| C#Cc1cccc(OCCl)c1 + [H][H] (hydrogen) ⇌ C=Cc1cccc(OCCl)c1 | -1.792 | -1.413 |
| C#Cc1cccc(OCCl)c1 + O[N+](=O)[O-] (nitric acid) ⇌ C#Cc1ccc([N+](=O)[O-])c(OCCl)c1 + O (water) | -1.033 | -0.977 |
| C#Cc1cccc(OCF)c1 + C (methane) ⇌ C#C (acetylene) + Cc1cccc(OCF)c1 | 0.332 | 0.306 |
| C#Cc1cccc(OCF)c1 + ClCl (chlorine) ⇌ C#Cc1ccc(Cl)c(OCF)c1 + Cl (hydrogen chloride) | -1.174 | -1.152 |
| C#Cc1cccc(OCF)c1 + ClCl (chlorine) ⇌ C#Cc1cc(Cl)cc(OCF)c1 + Cl (hydrogen chloride) | -1.239 | -1.215 |
| C#Cc1cccc(OCF)c1 + O[N+](=O)[O-] (nitric acid) ⇌ C#Cc1cc(OCF)ccc1[N+](=O)[O-] + O (water) | -1.099 | -1.031 |
| C#Cc1cccc(OCN(C)C)c1 + ClCl (chlorine) ⇌ C#Cc1cc(OCN(C)C)ccc1Cl + Cl (hydrogen chloride) | -1.212 | -1.186 |
| C#Cc1cccc(OCN(C)C)c1 + O[N+](=O)[O-] (nitric acid) ⇌ C#Cc1cc(OCN(C)C)cc([N+](=O)[O-])c1 + O (water) | -1.299 | -1.236 |
| C#Cc1cccc(OCN(C)C)c1 + C (methane) ⇌ C#C (acetylene) + Cc1cccc(OCN(C)C)c1 | 0.352 | 0.322 |
| C#Cc1cccc(OCN(C)C)c1 + O[N+](=O)[O-] (nitric acid) ⇌ C#Cc1ccc([N+](=O)[O-])c(OCN(C)C)c1 + O (water) | -1.103 | -1.046 |